Proton affinities of COC(=O)CNC(=O)OCC(C)C, calculated (isolated molecules, 298.15 K, ±0.02 eV)

| ion formed | atom | proton affinity (eV) |
| --- | --- | --- |
| COC(=O)CNC(=[OH+])OCC(C)C | O | 9.396 |